# Computed vibrations (gas phase, harmonic)

## CS(=O)(=O)[C@H](C=O)CC(F)F, C5H8F2O3S

Vibrational wavenumbers, cm⁻¹: 42, 52, 90, 96, 146, 181, 191, 219, 257, 285, 333, 381, 417, 479, 500, 530, 554, 673, 777, 790, 868, 926, 970, 985, 1016, 1024, 1107, 1127, 1170, 1183, 1214, 1228, 1325, 1360, 1376, 1400, 1404, 1417, 1418, 1458, 1462, 1486, 1775, 2991, 3066, 3068, 3101, 3116, 3126, 3171, 3186
Zero-point energy: 3.751 eV
Entropy at 298.15 K (vibrations below 60 cm^-1 counted as 60): 453.7 J/(mol K)
Rotational constants (GHz): 1.517, 0.662, 0.559

## C1CC[C@H]2C[C@H]3CCN[C@H]3C[C@H]2NC1, C12H22N2

Vibrational wavenumbers, cm⁻¹: 32, 92, 112, 172, 209, 246, 263, 297, 328, 338, 346, 378, 409, 477, 511, 543, 568, 591, 601, 633, 718, 782, 797, 839, 846, 878, 879, 898, 925, 950, 959, 978, 991, 1006, 1032, 1044, 1060, 1076, 1094, 1106, 1115, 1126, 1139, 1154, 1158, 1186, 1193, 1217, 1229, 1235, 1248, 1259, 1280, 1290, 1298, 1308, 1323, 1333, 1334, 1355, 1356, 1372, 1382, 1388, 1392, 1395, 1399, 1406, 1410, 1420, 1445, 1475, 1484, 1488, 1489, 1494, 1495, 1506, 1514, 1523, 2900, 2935, 2953, 2956, 3005, 3010, 3018, 3024, 3026, 3029, 3040, 3055, 3060, 3067, 3068, 3074, 3079, 3089, 3094, 3112, 3533, 3540
Zero-point energy: 9.130 eV
Entropy at 298.15 K (vibrations below 60 cm^-1 counted as 60): 447.4 J/(mol K)
Rotational constants (GHz): 1.737, 0.396, 0.345

## C1CC[C@H]2C[C@@H]3CCN[C@H]3C[C@H]2NC1, C12H22N2

Vibrational wavenumbers, cm⁻¹: 48, 88, 106, 139, 200, 236, 261, 282, 311, 337, 352, 383, 407, 462, 501, 526, 550, 583, 620, 663, 723, 804, 806, 824, 829, 861, 868, 880, 924, 942, 950, 959, 988, 1007, 1023, 1042, 1051, 1088, 1090, 1105, 1117, 1124, 1146, 1153, 1172, 1184, 1192, 1211, 1228, 1240, 1245, 1254, 1278, 1282, 1301, 1309, 1311, 1321, 1343, 1348, 1353, 1369, 1384, 1387, 1395, 1403, 1404, 1406, 1419, 1424, 1448, 1477, 1486, 1492, 1494, 1496, 1500, 1503, 1510, 1535, 2893, 2917, 2975, 3008, 3011, 3012, 3023, 3024, 3025, 3027, 3030, 3050, 3060, 3064, 3071, 3074, 3076, 3081, 3085, 3110, 3543, 3551
Zero-point energy: 9.124 eV
Entropy at 298.15 K (vibrations below 60 cm^-1 counted as 60): 451.5 J/(mol K)
Rotational constants (GHz): 1.628, 0.415, 0.365

## C[S@](=O)[C@@](N)(O)Cc1ccco1, C7H11NO3S

Vibrational wavenumbers, cm⁻¹: 32, 64, 87, 103, 174, 223, 256, 269, 275, 310, 316, 353, 361, 399, 498, 532, 609, 623, 648, 666, 716, 744, 796, 828, 832, 881, 887, 900, 925, 950, 966, 970, 1031, 1058, 1090, 1110, 1149, 1181, 1240, 1246, 1290, 1320, 1332, 1370, 1424, 1439, 1466, 1471, 1472, 1552, 1649, 1673, 3050, 3057, 3117, 3158, 3166, 3260, 3271, 3294, 3515, 3564, 3603
Zero-point energy: 4.948 eV
Entropy at 298.15 K (vibrations below 60 cm^-1 counted as 60): 456.7 J/(mol K)
Rotational constants (GHz): 2.189, 0.450, 0.418

## Cc1ccc(C[C@H]([SiH3])CN)cc1, C10H17NSi

Vibrational wavenumbers, cm⁻¹: 8, 35, 64, 71, 129, 157, 171, 199, 205, 233, 308, 322, 384, 390, 416, 420, 480, 545, 616, 651, 659, 706, 733, 771, 827, 838, 851, 863, 893, 933, 943, 960, 967, 972, 992, 1004, 1028, 1042, 1064, 1067, 1092, 1123, 1139, 1202, 1206, 1234, 1241, 1247, 1314, 1329, 1346, 1354, 1373, 1417, 1428, 1445, 1491, 1497, 1502, 1518, 1555, 1621, 1654, 1665, 2235, 2240, 2252, 2975, 2988, 3037, 3044, 3067, 3095, 3103, 3126, 3160, 3164, 3177, 3182, 3495, 3582
Zero-point energy: 6.685 eV
Entropy at 298.15 K (vibrations below 60 cm^-1 counted as 60): 487.8 J/(mol K)
Rotational constants (GHz): 1.305, 0.491, 0.410

## CO[C@](O)(CC#N)c1cccs1, C8H9NO2S

Vibrational wavenumbers, cm⁻¹: 36, 70, 88, 96, 126, 172, 214, 251, 297, 345, 364, 382, 428, 441, 455, 527, 586, 618, 664, 717, 748, 767, 860, 866, 883, 920, 929, 977, 1055, 1067, 1099, 1115, 1166, 1189, 1208, 1228, 1253, 1275, 1314, 1377, 1414, 1461, 1476, 1488, 1499, 1520, 1583, 2296, 3040, 3087, 3116, 3144, 3163, 3221, 3241, 3256, 3772
Zero-point energy: 4.336 eV
Entropy at 298.15 K (vibrations below 60 cm^-1 counted as 60): 455.1 J/(mol K)
Rotational constants (GHz): 1.603, 0.545, 0.529